Calculated reaction enthalpies from bond strengths (gas phase, 298.15 K, bond dissociation enthalpies in kJ/mol, ±2 kJ/mol)

C#CC(CCC=C)C[N+](=O)[O-] + [H][H] -> C=CCC + C#CCC[N+](=O)[O-]; broken C-C in C#CC(CCC=C)C[N+](=O)[O-] 336.5, H-H in [H][H] 435.4; formed C-H in C=CCC 425.1, C-H in C#CCC[N+](=O)[O-] 376.1; ΔH 771.9 - 801.2 = -29.3 kJ/mol

NCc1ccc2c(N)c[nH]c2c1 + C -> Cc1c[nH]c2cc(CN)ccc12 + N; broken C-N in NCc1ccc2c(N)c[nH]c2c1 444.8, C-H in C 438.0; formed C-C in Cc1c[nH]c2cc(CN)ccc12 461.7, N-H in N 448.6; ΔH 882.8 - 910.3 = -27.5 kJ/mol

COC(=O)c1ncccc1O + F -> CF + O=C(O)c1ncccc1O; broken C-O in COC(=O)c1ncccc1O 377.5, F-H in F 570.3; formed C-F in CF 461.5, O-H in O=C(O)c1ncccc1O 486.8; ΔH 947.8 - 948.3 = -0.5 kJ/mol